## Computed electron affinities of radicals (gas phase, 298.15 K, ±1.9 kJ/mol)

radical: anion | electron affinity (kJ/mol)
- [O]CC(CO)C1CC1: [O-]CC(CO)C1CC1 | 249
- [O]CC(CO)CCCl: [O-]CC(CO)CCCl | 270